**Proton affinity by substituent, computed (gas phase, 298.15 K, machine-learned potential, ±2 kJ/mol)**

substituent	molecule	product	proton affinity (kJ/mol)
carbamoyl	NC(=O)c1nc(Cl)c[nH]1	NC(=O)c1[nH]cc(Cl)[nH+]1	879
carboxy	O=C(O)c1nc(Cl)c[nH]1	O=C(O)c1[nH]cc(Cl)[nH+]1	890
acetoxy	CC(=O)Oc1nc(Cl)c[nH]1	CC(=O)Oc1[nH]cc(Cl)[nH+]1	925
vinyl	C=Cc1nc(Cl)c[nH]1	C=Cc1[nH]cc(Cl)[nH+]1	932
methyl	Cc1nc(Cl)c[nH]1	Cc1[nH]cc(Cl)[nH+]1	937